Calculated reaction energies (gas phase, 298.15 K, ±2 to 5 kJ/mol)

{"reaction": "CC(=O)NCC(O)CN=[N+]=[N-] + methane (C) -> CC(=O)NCC(C)O + methyl azide (CN=[N+]=[N-])", "delta_h_kj_per_mol": 23}
{"reaction": "CC(=O)NCC(O)CN=[N+]=[N-] -> CC(=O)NCC=CN=[N+]=[N-] + water (O)", "delta_h_kj_per_mol": 49}
{"reaction": "CC(=O)NCC(O)CN=[N+]=[N-] + methane (C) -> ethane (CC) + [N-]=[N+]=NCC(O)CNC=O", "delta_h_kj_per_mol": 39}
{"reaction": "CC(=O)NCC(O)CN=[N+]=[N-] + chlorine (ClCl) -> CC(=O)NCC(O)(Cl)CN=[N+]=[N-] + hydrogen chloride (Cl)", "delta_h_kj_per_mol": -150}
{"reaction": "CC(=O)NCC(O)CN=[N+]=[N-] -> CC(=O)NC=CCN=[N+]=[N-] + water (O)", "delta_h_kj_per_mol": 45}
{"reaction": "CC(=O)NCC(O)CN=[N+]=[N-] + chlorine (ClCl) -> [N-]=[N+]=NCC(O)CNC(=O)CCl + hydrogen chloride (Cl)", "delta_h_kj_per_mol": -109}
{"reaction": "CC(=O)NCC(O)CN=[N+]=[N-] + water (O) -> acetic acid (CC(=O)O) + [N-]=[N+]=NCC(O)CN", "delta_h_kj_per_mol": 26}
{"reaction": "CC(=O)NCC(O)CN=[N+]=[N-] + acetylene (C#C) -> CC(=O)NCC(O)Cn1ccnn1", "delta_h_kj_per_mol": -296}
{"reaction": "CC(=O)OC1CC(C(C)C)C(=O)O1 + methane (C) -> ethane (CC) + CCC1CC(OC(C)=O)OC1=O", "delta_h_kj_per_mol": 16}
{"reaction": "CC(=O)OC1CC(C(C)C)C(=O)O1 + methane (C) -> ethane (CC) + CC(C)C1CC(OC=O)OC1=O", "delta_h_kj_per_mol": 43}
{"reaction": "CC(=O)OC1CC(C(C)C)C(=O)O1 + water (O) -> acetic acid (CC(=O)O) + CC(C)C1CC(O)OC1=O", "delta_h_kj_per_mol": -1}
{"reaction": "CC(=O)OC1CC(C(C)C)C(=O)O1 + chlorine (ClCl) -> CC(=O)OC1CC(Cl)(C(C)C)C(=O)O1 + hydrogen chloride (Cl)", "delta_h_kj_per_mol": -114}
{"reaction": "CC(=O)OC1CC(C(C)C)C(=O)O1 + chlorine (ClCl) -> CC(=O)OC1CC(C(C)(C)Cl)C(=O)O1 + hydrogen chloride (Cl)", "delta_h_kj_per_mol": -133}
{"reaction": "C#CCC(C=O)C=CC=C + chlorine (ClCl) -> C#CCC(Cl)(C=O)C=CC=C + hydrogen chloride (Cl)", "delta_h_kj_per_mol": -120}
{"reaction": "C#CCC(C=O)C=CC=C + methylamine (CN) -> C#CCC(C=CC=C)C=NC + water (O)", "delta_h_kj_per_mol": -20}
{"reaction": "C#CCC(C=O)C=CC=C + methane (C) -> ethylacetylene (C#CCC) + C=CC=CCC=O", "delta_h_kj_per_mol": 18}
{"reaction": "C#CCC(C=O)C=CC=C + water (O) -> C#CCC(C=O)C=CC(C)O", "delta_h_kj_per_mol": -29}
{"reaction": "C#CCC(C=O)C=CC=C + bromine (BrBr) -> C#CCC(C=O)C(Br)C(Br)C=C", "delta_h_kj_per_mol": -91}
{"reaction": "C#CCC(C=O)C=CC=C + 1,3-butadiene (C=CC=C) -> C#CCC(C=O)C=CC1CC=CCC1", "delta_h_kj_per_mol": -149}
{"reaction": "C#CCC(C=O)C=CC=C + hydrogen cyanide (C#N) -> C#CCC(C=CC=C)C(O)C#N", "delta_h_kj_per_mol": -59}
{"reaction": "C#CCC(C=O)C=CC=C + 1,3-butadiene (C=CC=C) -> C#CCC(C=O)C1CC=CCC1C=C", "delta_h_kj_per_mol": -144}
{"reaction": "Nc1cccnc1C(=O)Nc1nncc2c1CCCCC2 + nitric acid (O[N+](=O)[O-]) -> Nc1ccc([N+](=O)[O-])nc1C(=O)Nc1nncc2c1CCCCC2 + water (O)", "delta_h_kj_per_mol": -125}
{"reaction": "Nc1cccnc1C(=O)Nc1nncc2c1CCCCC2 + chlorine (ClCl) -> Nc1cccnc1C(=O)Nc1nnc(Cl)c2c1CCCCC2 + hydrogen chloride (Cl)", "delta_h_kj_per_mol": -122}
{"reaction": "Nc1cccnc1C(=O)Nc1nncc2c1CCCCC2 + chlorine (ClCl) -> Nc1c(Cl)ccnc1C(=O)Nc1nncc2c1CCCCC2 + hydrogen chloride (Cl)", "delta_h_kj_per_mol": -128}
{"reaction": "Nc1cccnc1C(=O)Nc1nncc2c1CCCCC2 + methane (C) -> Cc1ncccc1N + O=CNc1nncc2c1CCCCC2", "delta_h_kj_per_mol": 63}
{"reaction": "Nc1cccnc1C(=O)Nc1nncc2c1CCCCC2 + nitric acid (O[N+](=O)[O-]) -> Nc1c([N+](=O)[O-])ccnc1C(=O)Nc1nncc2c1CCCCC2 + water (O)", "delta_h_kj_per_mol": -123}
{"reaction": "Nc1cccnc1C(=O)Nc1nncc2c1CCCCC2 + water (O) -> Nc1cccnc1C(=O)O + Nc1nncc2c1CCCCC2", "delta_h_kj_per_mol": 7}
{"reaction": "Nc1cccnc1C(=O)Nc1nncc2c1CCCCC2 + chlorine (ClCl) -> Nc1cccnc1C(=O)Nc1nncc2c1C(Cl)CCCC2 + hydrogen chloride (Cl)", "delta_h_kj_per_mol": -125}
{"reaction": "Nc1cccnc1C(=O)Nc1nncc2c1CCCCC2 + chlorine (ClCl) -> Nc1cccnc1C(=O)Nc1nncc2c1CCC(Cl)CC2 + hydrogen chloride (Cl)", "delta_h_kj_per_mol": -135}
{"reaction": "C=CC(N)C(=O)NC + water (O) -> CNC(=O)C(N)C(C)O", "delta_h_kj_per_mol": -65}
{"reaction": "C=CC(N)C(=O)NC + hydrogen chloride (Cl) -> CNC(=O)C(N)C(C)Cl", "delta_h_kj_per_mol": -81}
{"reaction": "C=CC(N)C(=O)NC + hydrogen bromide (Br) -> CNC(=O)C(N)CCBr", "delta_h_kj_per_mol": -74}
{"reaction": "C=CC(N)C(=O)NC + hydrogen bromide (Br) -> CNC(=O)C(N)C(C)Br", "delta_h_kj_per_mol": -89}
{"reaction": "C=CC(N)C(=O)NC + water (O) -> C=CC(N)C(=O)O + methylamine (CN)", "delta_h_kj_per_mol": 38}
{"reaction": "C=CC(N)C(=O)NC + 1,3-butadiene (C=CC=C) -> CNC(=O)C(N)C1CC=CCC1", "delta_h_kj_per_mol": -168}
{"reaction": "C=CC(N)C(=O)NC + hydrogen ([H][H]) -> CCC(N)C(=O)NC", "delta_h_kj_per_mol": -129}
{"reaction": "C=CC(N)C(=O)NC + bromine (BrBr) -> CNC(=O)C(N)C(Br)CBr", "delta_h_kj_per_mol": -123}
{"reaction": "Clc1cccc(CCC2CC2)c1 + chlorine (ClCl) -> Clc1cccc(CCC2CC2)c1Cl + hydrogen chloride (Cl)", "delta_h_kj_per_mol": -115}
{"reaction": "Clc1cccc(CCC2CC2)c1 + methane (C) -> methylcyclopropane (CC1CC1) + CCc1cccc(Cl)c1", "delta_h_kj_per_mol": 15}
{"reaction": "Clc1cccc(CCC2CC2)c1 + chlorine (ClCl) -> Clc1cccc(CCC2(Cl)CC2)c1 + hydrogen chloride (Cl)", "delta_h_kj_per_mol": -131}
{"reaction": "Clc1cccc(CCC2CC2)c1 + nitric acid (O[N+](=O)[O-]) -> O=[N+]([O-])c1ccc(Cl)cc1CCC1CC1 + water (O)", "delta_h_kj_per_mol": -115}
{"reaction": "Clc1cccc(CCC2CC2)c1 + chlorine (ClCl) -> Clc1cccc(CC(Cl)C2CC2)c1 + hydrogen chloride (Cl)", "delta_h_kj_per_mol": -133}
{"reaction": "Clc1cccc(CCC2CC2)c1 + nitric acid (O[N+](=O)[O-]) -> O=[N+]([O-])c1cc(Cl)cc(CCC2CC2)c1 + water (O)", "delta_h_kj_per_mol": -124}
{"reaction": "Clc1cccc(CCC2CC2)c1 + methane (C) -> ethylcyclopropane (CCC1CC1) + Cc1cccc(Cl)c1", "delta_h_kj_per_mol": 14}
{"reaction": "Clc1cccc(CCC2CC2)c1 + chlorine (ClCl) -> Clc1ccc(Cl)c(CCC2CC2)c1 + hydrogen chloride (Cl)", "delta_h_kj_per_mol": -123}